## Geometry, computed (isolated molecules, Å, at the energy minimum)

### CNC(=O)[C@H](N)OC(F)(F)F, C4H7F3N2O2

Rotational constants (GHz): 1.905, 0.674, 0.554

18
CNC(=O)[C@H](N)OC(F)(F)F C4H7F3N2O2
C -0.04 -1.65 -2.43
N 0.20 -0.84 -1.24
C -0.78 -0.62 -0.35
O -1.90 -1.10 -0.42
C -0.41 0.26 0.85
N -1.54 0.99 1.26
O 0.67 1.14 0.41
C 1.52 1.51 1.36
F 2.27 0.48 1.80
F 0.91 2.00 2.44
F 2.33 2.42 0.87
H -0.46 -1.05 -3.24
H -0.74 -2.43 -2.18
H 0.90 -2.08 -2.76
H 1.02 -0.28 -1.18
H 0.02 -0.39 1.61
H -1.59 1.12 2.26
H -2.38 0.54 0.92

### O=C(O)[C@@H]1C=C[C@H](CF)C=C1, C8H9FO2

Rotational constants (GHz): 2.218, 0.618, 0.584

20
O=C(O)[C@@H]1C=C[C@H](CF)C=C1 C8H9FO2
O -0.91 1.73 2.22
C -0.15 2.04 1.34
O 0.85 2.94 1.52
C -0.15 1.50 -0.07
C -1.36 0.65 -0.31
C -1.29 -0.61 -0.72
C -0.01 -1.36 -0.95
C 0.03 -2.57 -0.03
F 1.13 -3.35 -0.33
C 1.19 -0.50 -0.75
C 1.14 0.78 -0.35
H 0.79 3.22 2.44
H -0.19 2.39 -0.72
H -2.32 1.11 -0.14
H -2.21 -1.16 -0.89
H -0.00 -1.75 -1.97
H 0.12 -2.26 1.01
H -0.86 -3.18 -0.15
H 2.16 -0.96 -0.93
H 2.05 1.34 -0.22

### O=C(O)[C@@H]1C=C[C@@H](CF)C=C1, C8H9FO2

Rotational constants (GHz): 2.927, 0.568, 0.504

20
O=C(O)[C@@H]1C=C[C@@H](CF)C=C1 C8H9FO2
O -1.13 -0.52 3.07
C -0.72 -1.26 2.22
O -0.21 -2.48 2.49
C -0.72 -0.98 0.73
C 0.66 -1.13 0.15
C 1.27 -0.17 -0.54
C 0.65 1.16 -0.84
C 0.60 1.40 -2.34
F 1.88 1.40 -2.87
C -0.72 1.30 -0.26
C -1.33 0.35 0.44
H -0.24 -2.58 3.45
H -1.35 -1.77 0.30
H 1.16 -2.08 0.32
H 2.26 -0.35 -0.94
H 1.30 1.95 -0.43
H 0.15 2.37 -2.56
H 0.03 0.61 -2.84
H -1.22 2.25 -0.42
H -2.31 0.54 0.86